**Computed conformers of c1c[nH]c(CCC[C@H]2CC[C@H]3NCCC[C@@H]23)c1 (gas phase, atoms numbered as in the SMILES, hydrogens last, machine-learned potential, ±0.1 kcal/mol)**

conformer: shape | energy above the lowest (kcal/mol)
1: N3-C4-C5-C6 -63°; C4-C5-C6-C7 -61°; C5-C6-C7-C8 177°; C6-C7-C8-C9 178°; C10 on C11 axial; C8 on C16 equatorial | 0.00
2: N3-C4-C5-C6 61°; C4-C5-C6-C7 58°; C5-C6-C7-C8 180°; C6-C7-C8-C9 63°; C10 on C11 axial; C8 on C16 equatorial | 0.51
3: N3-C4-C5-C6 120°; C4-C5-C6-C7 -178°; C5-C6-C7-C8 -178°; C6-C7-C8-C9 67°; C10 on C11 axial; C8 on C16 equatorial | 1.76
4: N3-C4-C5-C6 -124°; C4-C5-C6-C7 -178°; C5-C6-C7-C8 -62°; C6-C7-C8-C9 -179°; C10 on C11 axial; C8 on C16 equatorial | 1.87